# Conformers, calculated (gas phase, atoms numbered as in the SMILES, hydrogens last, ±0.1 kcal/mol)

## C#C[C@@]12CCC[C@H](C)NC[C@@]1(C)[C@H](C(=O)O)SCN2

conformer: shape, energy above the lowest (kcal/mol)
- 1: C11-C13-C14-O15 -64°; C13-C14-O16-H38 178°; C2 on C3 axial; C4 on C3 equatorial; C10 on C11 equatorial; C12 on C11 axial; C14 on C13 equatorial, 0.00
- 2: C11-C13-C14-O15 102°; C13-C14-O16-H38 -178°; C2 on C3 axial; C4 on C3 equatorial; C10 on C11 equatorial; C12 on C11 axial; C14 on C13 equatorial, 0.63
- 3: C11-C13-C14-O15 100°; C13-C14-O16-H38 -178°; C2 on C3 axial; C4 on C3 equatorial; C10 on C11 equatorial; C12 on C11 axial; C14 on C13 equatorial, 1.90
- 4: C11-C13-C14-O15 92°; C13-C14-O16-H38 -4°; C2 on C3 axial; C4 on C3 equatorial; C10 on C11 equatorial; C12 on C11 axial; C14 on C13 equatorial, 2.59
- 5: C11-C13-C14-O15 -82°; C13-C14-O16-H38 -179°; C2 on C3 axial; C4 on C3 equatorial; C10 on C11 equatorial; C12 on C11 axial; C14 on C13 equatorial, 3.17

## C#C[C@@]12CCC[C@@]1(Cl)N[C@@H](C(C)=O)S2

- 1: N9-C10-C11-C12 -167°; hydrogen bond N9-H···O13 2.14 Å, 0.00
- 2: N9-C10-C11-C12 34°, 1.73
- 3: N9-C10-C11-C12 161°, 3.28

## C#C[C@@]12CCC[C@]1(Cl)N[C@@H](C(C)=O)S2

- 1: N9-C10-C11-C12 -167°; hydrogen bond N9-H···O13 2.13 Å, 0.00
- 2: N9-C10-C11-C12 160°, 0.86
- 3: N9-C10-C11-C12 38°, 2.07
- 4: N9-C10-C11-C12 31°, 4.60